# Reaction thermochemistry (computed, isolated molecules, 298.15 K, ±2 kJ/mol)

{"reaction": "C#CCC(O)(C#N)C(O)Cl + Cl ⇌ C#CCC(O)(C#N)CO + ClCl", "type": "reverse of the chlorination of a saturated carbon", "heat_of_reaction_kj_per_mol": 122}
{"reaction": "C#CCC(C)(O)CO + C#N ⇌ C#CCC(O)(C#N)CO + C", "type": "reverse of the exchange of groups with methane", "heat_of_reaction_kj_per_mol": -12}
{"reaction": "C#CC=C(C#N)CO + O ⇌ C#CCC(O)(C#N)CO", "type": "reverse of the loss of water", "heat_of_reaction_kj_per_mol": -38}
{"reaction": "C#CCC(O)(CO)C(N)=O ⇌ C#CCC(O)(C#N)CO + O", "type": "reverse of the addition of water to the C≡N bond", "heat_of_reaction_kj_per_mol": 102}
{"reaction": "C#CC(Cl)C(O)(C#N)CO + Cl ⇌ C#CCC(O)(C#N)CO + ClCl", "type": "reverse of the chlorination of a saturated carbon", "heat_of_reaction_kj_per_mol": 101}
{"reaction": "C#C + CCC(O)(C#N)CO ⇌ C#CCC(O)(C#N)CO + C", "type": "reverse of the exchange of groups with methane", "heat_of_reaction_kj_per_mol": -23}
{"reaction": "C#CCC(C#N)=CO + O ⇌ C#CCC(O)(C#N)CO", "type": "reverse of the loss of water", "heat_of_reaction_kj_per_mol": -17}
{"reaction": "C#CCC(O)(C#N)C=O + [H][H] ⇌ C#CCC(O)(C#N)CO", "type": "reverse of the loss of hydrogen from the alcohol", "heat_of_reaction_kj_per_mol": -94}
{"reaction": "CC=Cc1cc(S)no1 ⇌ CC#Cc1cc(S)no1 + [H][H]", "type": "reverse of the hydrogenation of the C#C bond to C=C", "heat_of_reaction_kj_per_mol": 178}
{"reaction": "CC#Cc1onc(S)c1[N+](=O)[O-] + O ⇌ CC#Cc1cc(S)no1 + O[N+](=O)[O-]", "type": "reverse of the nitration of the aromatic ring with nitric acid", "heat_of_reaction_kj_per_mol": 99}
{"reaction": "CC#Cc1onc(S)c1Cl + Cl ⇌ CC#Cc1cc(S)no1 + ClCl", "type": "reverse of the chlorination of the aromatic ring", "heat_of_reaction_kj_per_mol": 104}
{"reaction": "Sc1cc(C#CCCl)on1 + Cl ⇌ CC#Cc1cc(S)no1 + ClCl", "type": "reverse of the chlorination of a saturated carbon", "heat_of_reaction_kj_per_mol": 95}
{"reaction": "C#CC + Cc1cc(S)no1 ⇌ CC#Cc1cc(S)no1 + C", "type": "reverse of the exchange of groups with methane", "heat_of_reaction_kj_per_mol": -15}
{"reaction": "CN(C)C1CN1 ⇌ CN(C)C1C=N1 + [H][H]", "type": "reverse of the hydrogenation of the C=N bond", "heat_of_reaction_kj_per_mol": 144}
{"reaction": "CN(CCl)C1C=N1 + Cl ⇌ CN(C)C1C=N1 + ClCl", "type": "reverse of the chlorination of a saturated carbon", "heat_of_reaction_kj_per_mol": 138}
{"reaction": "CN(C)C1(Cl)C=N1 + Cl ⇌ CN(C)C1C=N1 + ClCl", "type": "reverse of the chlorination of a saturated carbon", "heat_of_reaction_kj_per_mol": 137}
{"reaction": "COc1ncsc1[N+](=O)[O-] + O ⇌ COc1cscn1 + O[N+](=O)[O-]", "type": "reverse of the nitration of the aromatic ring with nitric acid", "heat_of_reaction_kj_per_mol": 98}
{"reaction": "ClCOc1cscn1 + Cl ⇌ COc1cscn1 + ClCl", "type": "reverse of the chlorination of a saturated carbon", "heat_of_reaction_kj_per_mol": 126}
{"reaction": "COc1ncsc1Cl + Cl ⇌ COc1cscn1 + ClCl", "type": "reverse of the chlorination of the aromatic ring", "heat_of_reaction_kj_per_mol": 98}
{"reaction": "COc1csc(Cl)n1 + Cl ⇌ COc1cscn1 + ClCl", "type": "reverse of the chlorination of the aromatic ring", "heat_of_reaction_kj_per_mol": 111}
{"reaction": "COc1csc([N+](=O)[O-])n1 + O ⇌ COc1cscn1 + O[N+](=O)[O-]", "type": "reverse of the nitration of the aromatic ring with nitric acid", "heat_of_reaction_kj_per_mol": 102}
{"reaction": "CC(O)CCO + CO ⇌ COOC(C)CCO + [H][H]", "type": "reverse of the reduction of the peroxide with hydrogen", "heat_of_reaction_kj_per_mol": 284}
{"reaction": "CCO + COOC(C)C ⇌ COOC(C)CCO + C", "type": "reverse of the exchange of groups with methane", "heat_of_reaction_kj_per_mol": -15}
{"reaction": "C=CC(C)OOC + O ⇌ COOC(C)CCO", "type": "reverse of the loss of water", "heat_of_reaction_kj_per_mol": -43}
{"reaction": "COOC(CCl)CCO + Cl ⇌ COOC(C)CCO + ClCl", "type": "reverse of the chlorination of a saturated carbon", "heat_of_reaction_kj_per_mol": 114}
{"reaction": "COOC(C)CC=O + [H][H] ⇌ COOC(C)CCO", "type": "reverse of the loss of hydrogen from the alcohol", "heat_of_reaction_kj_per_mol": -75}
{"reaction": "COOC(C)(Cl)CCO + Cl ⇌ COOC(C)CCO + ClCl", "type": "reverse of the chlorination of a saturated carbon", "heat_of_reaction_kj_per_mol": 140}
{"reaction": "C#CCC(=O)OCO + Cl ⇌ C#CCC(=O)OCCl + O", "type": "reverse of the exchange of chlorine for hydroxyl", "heat_of_reaction_kj_per_mol": 13}
{"reaction": "C#CCC(=O)O + OCCl ⇌ C#CCC(=O)OCCl + O", "type": "reverse of the hydrolysis of the C(=O)-O bond", "heat_of_reaction_kj_per_mol": -1}
{"reaction": "C#C + CCC(=O)OCCl ⇌ C#CCC(=O)OCCl + C", "type": "reverse of the exchange of groups with methane", "heat_of_reaction_kj_per_mol": -15}
{"reaction": "C#CCC(=O)OC(Cl)Cl + Cl ⇌ C#CCC(=O)OCCl + ClCl", "type": "reverse of the chlorination of a saturated carbon", "heat_of_reaction_kj_per_mol": 106}
{"reaction": "C#CCC + O=COCCl ⇌ C#CCC(=O)OCCl + C", "type": "reverse of the exchange of groups with methane", "heat_of_reaction_kj_per_mol": -33}
{"reaction": "C=CCC(=O)OCCl ⇌ C#CCC(=O)OCCl + [H][H]", "type": "reverse of the hydrogenation of the C#C bond to C=C", "heat_of_reaction_kj_per_mol": 179}
{"reaction": "C#CC(Cl)C(=O)OCCl + Cl ⇌ C#CCC(=O)OCCl + ClCl", "type": "reverse of the chlorination of a saturated carbon", "heat_of_reaction_kj_per_mol": 91}
{"reaction": "O=C1CC(O)(Cl)C(=O)N1 + Cl ⇌ O=C1CC(O)C(=O)N1 + ClCl", "type": "reverse of the chlorination of a saturated carbon", "heat_of_reaction_kj_per_mol": 131}
{"reaction": "O=C1CC(=O)C(=O)N1 + [H][H] ⇌ O=C1CC(O)C(=O)N1", "type": "reverse of the loss of hydrogen from the alcohol", "heat_of_reaction_kj_per_mol": -94}
{"reaction": "O=C1C=CC(=O)N1 + O ⇌ O=C1CC(O)C(=O)N1", "type": "reverse of the loss of water", "heat_of_reaction_kj_per_mol": -45}
{"reaction": "O=C1NC(=O)C(Cl)C1O + Cl ⇌ O=C1CC(O)C(=O)N1 + ClCl", "type": "reverse of the chlorination of a saturated carbon", "heat_of_reaction_kj_per_mol": 100}
{"reaction": "C=C(CN)COC + O ⇌ COCC(CN)CO", "type": "reverse of the loss of water", "heat_of_reaction_kj_per_mol": -42}
{"reaction": "COCC(C=O)CN + [H][H] ⇌ COCC(CN)CO", "type": "reverse of the loss of hydrogen from the alcohol", "heat_of_reaction_kj_per_mol": -78}
{"reaction": "CC(CN)CO + COC ⇌ COCC(CN)CO + C", "type": "reverse of the exchange of groups with methane", "heat_of_reaction_kj_per_mol": -20}
{"reaction": "COCC(CN)C(O)Cl + Cl ⇌ COCC(CN)CO + ClCl", "type": "reverse of the chlorination of a saturated carbon", "heat_of_reaction_kj_per_mol": 139}
{"reaction": "COCC(CO)C(N)Cl + Cl ⇌ COCC(CN)CO + ClCl", "type": "reverse of the chlorination of a saturated carbon", "heat_of_reaction_kj_per_mol": 141}
{"reaction": "CCN + COCCCO ⇌ COCC(CN)CO + C", "type": "reverse of the exchange of groups with methane", "heat_of_reaction_kj_per_mol": -19}
{"reaction": "NCNC(=O)OCC(O)O ⇌ NCNC(=O)OCC=O + O", "type": "reverse of the hydration of the carbonyl group", "heat_of_reaction_kj_per_mol": 33}
{"reaction": "CC=O + COC(=O)NCN ⇌ NCNC(=O)OCC=O + C", "type": "reverse of the exchange of groups with methane", "heat_of_reaction_kj_per_mol": -10}
{"reaction": "C=O + CCOC(=O)NCN ⇌ NCNC(=O)OCC=O + C", "type": "reverse of the exchange of groups with methane", "heat_of_reaction_kj_per_mol": -33}
{"reaction": "NCNC(=O)OCC(=O)O + O ⇌ NCNC(=O)OCC=O + OO", "type": "reverse of the oxidation of the C(=O)-H group with hydrogen peroxide", "heat_of_reaction_kj_per_mol": 367}
{"reaction": "CN=CCOC(=O)NCN + O ⇌ NCNC(=O)OCC=O + CN", "type": "reverse of the imine formation with methylamine", "heat_of_reaction_kj_per_mol": 16}
{"reaction": "NCNC(=O)OCC=NO + O ⇌ NCNC(=O)OCC=O + NO", "type": "reverse of the oxime formation", "heat_of_reaction_kj_per_mol": 55}
{"reaction": "NCN + O=CCOC(=O)O ⇌ NCNC(=O)OCC=O + O", "type": "reverse of the hydrolysis of the C(=O)-N bond", "heat_of_reaction_kj_per_mol": -43}
{"reaction": "N#CC(O)COC(=O)NCN ⇌ NCNC(=O)OCC=O + C#N", "type": "reverse of the addition of hydrogen cyanide to the carbonyl group", "heat_of_reaction_kj_per_mol": 58}
{"reaction": "CC(=O)NCNCN + Br ⇌ CC(=O)NCNCBr + N", "type": "reverse of the exchange of bromine for amino", "heat_of_reaction_kj_per_mol": -34}
{"reaction": "CC(=O)NCNC(Cl)Br + Cl ⇌ CC(=O)NCNCBr + ClCl", "type": "reverse of the chlorination of a saturated carbon", "heat_of_reaction_kj_per_mol": 100}
{"reaction": "CC + O=CNCNCBr ⇌ CC(=O)NCNCBr + C", "type": "reverse of the exchange of groups with methane", "heat_of_reaction_kj_per_mol": -41}
{"reaction": "CC(=O)O + NCNCBr ⇌ CC(=O)NCNCBr + O", "type": "reverse of the hydrolysis of the C(=O)-N bond", "heat_of_reaction_kj_per_mol": -28}
{"reaction": "CC(=O)NC(Cl)NCBr + Cl ⇌ CC(=O)NCNCBr + ClCl", "type": "reverse of the chlorination of a saturated carbon", "heat_of_reaction_kj_per_mol": 116}
{"reaction": "CC(=O)NCNCCl + Br ⇌ CC(=O)NCNCBr + Cl", "type": "reverse of the exchange of bromine for chlorine", "heat_of_reaction_kj_per_mol": -12}
{"reaction": "CCN + COCCl ⇌ COC(Cl)CN + C", "type": "reverse of the exchange of groups with methane", "heat_of_reaction_kj_per_mol": -38}
{"reaction": "COC=CN + Cl ⇌ COC(Cl)CN", "type": "reverse of the loss of hydrogen chloride", "heat_of_reaction_kj_per_mol": -63}
{"reaction": "CN + COC(C)Cl ⇌ COC(Cl)CN + C", "type": "reverse of the exchange of groups with methane", "heat_of_reaction_kj_per_mol": -22}
{"reaction": "COC(O)CN + Cl ⇌ COC(Cl)CN + O", "type": "reverse of the exchange of chlorine for hydroxyl", "heat_of_reaction_kj_per_mol": 3}
{"reaction": "NCC(Cl)OCCl + Cl ⇌ COC(Cl)CN + ClCl", "type": "reverse of the chlorination of a saturated carbon", "heat_of_reaction_kj_per_mol": 129}
{"reaction": "COC(Cl)C(N)Cl + Cl ⇌ COC(Cl)CN + ClCl", "type": "reverse of the chlorination of a saturated carbon", "heat_of_reaction_kj_per_mol": 133}
{"reaction": "C[Si](C)(C)CO + CS(C)=O ⇌ C[Si](C)(C)COO + CSC", "type": "reverse of the oxidation of dimethyl sulfide by the hydroperoxide", "heat_of_reaction_kj_per_mol": 181}
{"reaction": "C[Si](C)(C)C=O + O ⇌ C[Si](C)(C)COO", "type": "reverse of the loss of water from the hydroperoxide", "heat_of_reaction_kj_per_mol": 215}
{"reaction": "C[Si](C)(C)C(Cl)OO + Cl ⇌ C[Si](C)(C)COO + ClCl", "type": "reverse of the chlorination of a saturated carbon", "heat_of_reaction_kj_per_mol": 145}
{"reaction": "C[Si](C)(C)CO + O ⇌ C[Si](C)(C)COO + [H][H]", "type": "reverse of the reduction of the hydroperoxide with hydrogen", "heat_of_reaction_kj_per_mol": 308}
{"reaction": "C[Si](C)(CCl)COO + Cl ⇌ C[Si](C)(C)COO + ClCl", "type": "reverse of the chlorination of a saturated carbon", "heat_of_reaction_kj_per_mol": 107}